**Calculated conformers (isolated molecules, atoms numbered as in the SMILES, hydrogens last, ±0.4 kJ/mol)**

CC(=O)c1c(F)cccc1/N=N/COC(=O)[C@@]1(Br)C[C@H]1[N+](=O)[O-]:

conformer: shape, ΔE (kJ/mol)
- 1: C1-C2-C4-C5 -33°; C9-C10-N11-N12 -53°; N11-N12-C13-O14 -1°; N12-C13-O14-C15 -75°; C13-O14-C15-O16 -10°, 0.00
- 2: C1-C2-C4-C5 60°; C9-C10-N11-N12 34°; N11-N12-C13-O14 -4°; N12-C13-O14-C15 77°; C13-O14-C15-O16 1°, 2.69
- 3: C1-C2-C4-C5 -39°; C9-C10-N11-N12 -33°; N11-N12-C13-O14 -5°; N12-C13-O14-C15 77°; C13-O14-C15-O16 18°, 5.72
- 4: C1-C2-C4-C5 -61°; C9-C10-N11-N12 -34°; N11-N12-C13-O14 -165°; N12-C13-O14-C15 72°; C13-O14-C15-O16 -1°, 10.25
- 5: C1-C2-C4-C5 -37°; C9-C10-N11-N12 -48°; N11-N12-C13-O14 -171°; N12-C13-O14-C15 70°; C13-O14-C15-O16 1°, 17.82

CC(=O)c1c(F)cncc1COC(F)(F)F:

- 1: C1-C2-C4-C5 60°; C9-C10-C11-O12 -118°; C10-C11-O12-C13 -172°; C11-O12-C13-F14 62°, 0.00
- 2: C1-C2-C4-C5 28°; C9-C10-C11-O12 -16°; C10-C11-O12-C13 178°; C11-O12-C13-F14 59°, 1.59
- 3: C1-C2-C4-C5 60°; C9-C10-C11-O12 -124°; C10-C11-O12-C13 85°; C11-O12-C13-F14 60°, 2.35
- 4: C1-C2-C4-C5 24°; C9-C10-C11-O12 -12°; C10-C11-O12-C13 115°; C11-O12-C13-F14 62°, 4.37

CC(=O)c1c(/N=N/[C@@H]2CCc3ccccc3C2)ncn1C(=O)CCl:

- 1: C1-C2-C4-C5 33°; C4-C5-N6-N7 -174°; N6-N7-C8-C9 -121°; C19-N20-C21-O22 33°; N20-C21-C23-Cl24 41°, 0.00
- 2: C1-C2-C4-C5 35°; C4-C5-N6-N7 -178°; N6-N7-C8-C9 -127°; C19-N20-C21-O22 31°; N20-C21-C23-Cl24 42°, 0.08
- 3: C1-C2-C4-C5 29°; C4-C5-N6-N7 -172°; N6-N7-C8-C9 11°; C19-N20-C21-O22 34°; N20-C21-C23-Cl24 40°, 4.58
- 4: C1-C2-C4-C5 22°; C4-C5-N6-N7 -58°; N6-N7-C8-C9 -127°; C19-N20-C21-O22 38°; N20-C21-C23-Cl24 34°, 11.41

CC(=O)c1c(NO)ncc2nnc(O)cc12:

- 1: C1-C2-C4-C5 -50°; C4-C5-N6-O7 -40°; C5-N6-O7-H21 129°; N12-C13-O14-H23 0°, 0.00
- 2: C1-C2-C4-C5 114°; C4-C5-N6-O7 -32°; C5-N6-O7-H21 108°; N12-C13-O14-H23 0°, 1.02
- 3: C1-C2-C4-C5 -130°; C4-C5-N6-O7 32°; C5-N6-O7-H21 -94°; N12-C13-O14-H23 0°; hydrogen bond O7-H···O3 2.06 Å, 1.23
- 4: C1-C2-C4-C5 56°; C4-C5-N6-O7 34°; C5-N6-O7-H21 59°; N12-C13-O14-H23 0°, 5.80
- 5: C1-C2-C4-C5 -33°; C4-C5-N6-O7 -168°; C5-N6-O7-H21 -11°; N12-C13-O14-H23 0°; hydrogen bond O7-H···N8 1.87 Å, 9.04

CC(=O)c1c(O)c(SCc2nnon2)nc(OC(F)(F)F)c1CO:

- 1: C1-C2-C4-C5 157°; C4-C5-O6-H28 6°; C5-C7-S8-C9 -172°; C7-S8-C9-C10 81°; S8-C9-C10-N11 70°; hydrogen bond O6-H···O3 1.67 Å, 0.00
- 2: C1-C2-C4-C5 168°; C4-C5-O6-H28 4°; C5-C7-S8-C9 178°; C7-S8-C9-C10 -172°; S8-C9-C10-N11 75°; hydrogen bond O6-H···O3 1.62 Å, 4.56
- 3: C1-C2-C4-C5 156°; C4-C5-O6-H28 8°; C5-C7-S8-C9 176°; C7-S8-C9-C10 -86°; S8-C9-C10-N11 43°; hydrogen bond O6-H···O3 1.67 Å, 6.52
- 4: C1-C2-C4-C5 152°; C4-C5-O6-H28 8°; C5-C7-S8-C9 -173°; C7-S8-C9-C10 82°; S8-C9-C10-N11 71°; hydrogen bond O6-H···O3 1.69 Å, 6.75
- 5: C1-C2-C4-C5 -46°; C4-C5-O6-H28 -163°; C5-C7-S8-C9 -152°; C7-S8-C9-C10 169°; S8-C9-C10-N11 -77°; hydrogen bond O24-H···O3 2.05 Å, 14.79

CC(=O)c1c(O)ccc2cc(N(C(=O)O)c3cnncn3)ccc12:

- 1: C1-C2-C4-C5 155°; C4-C5-O6-H28 4°; C10-C11-N12-C13 99°; C11-N12-C13-O14 0°; N12-C13-O15-H32 0°; hydrogen bond O6-H···O3 1.63 Å; hydrogen bond O15-H···N21 1.68 Å, 0.00
- 2: C1-C2-C4-C5 154°; C4-C5-O6-H28 4°; C10-C11-N12-C13 -98°; C11-N12-C13-O14 -175°; N12-C13-O15-H32 -180°; hydrogen bond O6-H···O3 1.63 Å, 9.15
- 3: C1-C2-C4-C5 153°; C4-C5-O6-H28 5°; C10-C11-N12-C13 -86°; C11-N12-C13-O14 177°; N12-C13-O15-H32 180°; hydrogen bond O6-H···O3 1.64 Å, 9.22